Acidities (computed, gas phase, 298.15 K, from a machine-learned potential, ±2 kJ/mol)

C#CCC(=S)C#C:

ion formed: atom, deprotonation enthalpy (kJ/mol)
[C-]#CC(=S)CC#C: C, 1486
[C-]#CCC(=S)C#C: C, 1554

O=C(Cc1ccc(Cl)cc1)SCCl:

O=C([CH-]c1ccc(Cl)cc1)SCCl: C, 1393

C#COc1ccc(OCC)cc1C(=O)OCCC:

[C-]#COc1ccc(OCC)cc1C(=O)OCCC: C, 1542

C=C(C)CC(O)(C#N)S(C)(=O)=O:

C=C(C)CC([O-])(C#N)S(C)(=O)=O: O, 1378
C=C(C)CC(O)(C#N)S([CH2-])(=O)=O: C, 1457